# Electron affinities of radicals (computed, isolated molecules, 298.15 K, from a machine-learned potential, ±0.5 kcal/mol)

radical: anion | electron affinity (kcal/mol)
[CH2]C(=O)Oc1cnc(CO)cn1: [CH2-]C(=O)Oc1cnc(CO)cn1 | 60.1
CC(=O)Oc1cnc(C[O])cn1: CC(=O)Oc1cnc(C[O-])cn1 | 58.4